## Computed reaction energies (gas phase, 298.15 K, ±3 kJ/mol)

| reaction | reaction enthalpy (kJ/mol) |
| --- | --- |
| COC(=O)c1nc(S)c[nH]1 + nitric acid, O[N+](=O)[O-] ⇌ COC(=O)c1nc(S)c([N+](=O)[O-])[nH]1 + water, O | -116 |
| COC(=O)c1nc(S)c[nH]1 + chlorine, ClCl ⇌ COC(=O)c1nc(S)c(Cl)[nH]1 + hydrogen chloride, Cl | -107 |